**Bonds broken and formed (computed, gas phase, 298.15 K, bond dissociation enthalpies in kcal/mol, machine-learned potential, ±0.6 kcal/mol)**

COC(=O)C(=O)CCC(=O)Oc1ccccc1 + ammonia (N) -> COC(=O)C(=O)CCC(N)=O + phenol (Oc1ccccc1)
Broken: C-O in COC(=O)C(=O)CCC(=O)Oc1ccccc1 77.7, N-H in ammonia (N) 107.2
Formed: C-N in COC(=O)C(=O)CCC(N)=O 99.7, O-H in phenol (Oc1ccccc1) 87.6
ΔH = 184.9 - 187.3 = -2.4 kcal/mol

COC(=O)C(=O)CCC=O + hydrogen peroxide (OO) -> COC(=O)C(=O)CCC(=O)O + water (O)
Broken: C-H in COC(=O)C(=O)CCC=O 90.3, O-O in hydrogen peroxide (OO) 50.1
Formed: C-O in COC(=O)C(=O)CCC(=O)O 110.3, H-O in water (O) 118.6
ΔH = 140.4 - 228.9 = -88.5 kcal/mol

COC(=O)CCC(=O)C1CO1 + hydrogen bromide (Br) -> bromooxirane (BrC1CO1) + COC(=O)CCC=O
Broken: C-C in COC(=O)CCC(=O)C1CO1 91.2, Br-H in hydrogen bromide (Br) 87.2
Formed: C-Br in bromooxirane (BrC1CO1) 74.2, C-H in COC(=O)CCC=O 90.2
ΔH = 178.4 - 164.4 = 14.0 kcal/mol

COC(=O)CCC(=O)Oc1ccccc1 + chlorine (ClCl) -> O=C(CCC(=O)Oc1ccccc1)OCCl + hydrogen chloride (Cl)
Broken: C-H in COC(=O)CCC(=O)Oc1ccccc1 99.6, Cl-Cl in chlorine (ClCl) 57.8
Formed: C-Cl in O=C(CCC(=O)Oc1ccccc1)OCCl 82.7, H-Cl in hydrogen chloride (Cl) 103.0
ΔH = 157.4 - 185.7 = -28.3 kcal/mol

COC(=O)CCC(=O)[Si](C)(C)C + chloromethane (CCl) -> CCCC(=O)[Si](C)(C)C + COC(=O)Cl
Broken: C-C in COC(=O)CCC(=O)[Si](C)(C)C 95.3, C-Cl in chloromethane (CCl) 83.6
Formed: C-C in CCCC(=O)[Si](C)(C)C 89.2, C-Cl in COC(=O)Cl 86.0
ΔH = 178.9 - 175.2 = 3.7 kcal/mol